Isomers (calculated, gas phase, 298.15 K, ±0.019 eV)

C10H16Si:

isomer	ΔH relative to the lowest isomer listed (eV)
[SiH3]CCCCc1ccccc1	0.000
CC#C/C=C\C=C\[Si](C)(C)C	1.169
C=C(/C=C/C#CC)[Si](C)(C)C	1.268
C#C[C@@H]1C[C@@H]1/C=C/[Si](C)(C)C	1.849
[SiH3]/C=C/C=C/C=C/C1CCC1	2.205
C=C[C@@H](C#CC)C[C@@H]([SiH3])C=C	2.904

C8H12N4O:

isomer	ΔH relative to the lowest isomer listed (eV)
CC(=O)Nc1nc(C)cc(CN)n1	0.000
NCNC(=O)Nc1ccc(N)cc1	0.042
CC(=O)Nc1ccnc(N(C)C)n1	0.177
O=C(NC1CCCC1)c1nnc[nH]1	0.669
O=C(N[C@@H]1CCCN1)c1cn[nH]c1	1.049
C=CN(N)c1nccnc1CCO	2.694

C16H26N2O2S:

isomer	ΔH relative to the lowest isomer listed (eV)
O=C(NC1CCSCC1)[C@@]12CCCO[C@@H]1C[C@H]1NCC[C@H]12	0.000
O=C(NC1CCSCC1)[C@@]12CCCO[C@@H]1C[C@@H]1NCC[C@@H]12	0.302
O=C(NC1CCSCC1)[C@@]12CCCO[C@@H]1C[C@H]1NCC[C@@H]12	0.571

C4H9N3O:

isomer	ΔH relative to the lowest isomer listed (eV)
C/N=C(\N)CC(N)=O	0.000
CC(=O)NC/N=C\N	0.192
NC/C=N/CC(N)=O	0.619
NCC/N=C/C(N)=O	0.621
C1N[C@@H]2NCO[C@@H]2N1	1.318
CO[C@@](N)(C#N)CN	1.336
C[C@@H](CCO)N=[N+]=[N-]	2.358
COCCCN=[N+]=[N-]	2.889